**Bond strengths of C=C(C)COC=O (calculated, isolated molecules, 298.15 K, ±1.8 kJ/mol)**

bond: radicals formed | bond dissociation enthalpy (kJ/mol)
C-C: C=[C]COC=O + [CH3] | 424.6
C-C: C=[C]C + [CH2]OC=O | 409.4
C-O: [CH2]C(=C)C + [O]C=O | 326.6
C-O: C=C(C)C[O] + [CH]=O | 417.3
C-H: [CH]=C(C)COC=O + [H] | 470.7
C-H: [CH2]C(=C)COC=O + [H] | 374.2
C-H: C=C(C)[CH]OC=O + [H] | 358.3
C-H: C=C(C)CO[C]=O + [H] | 413.5